# Vibrations, computed (gas phase, harmonic)

## CO[C@@H](C=O)/C=C\[S@](C)=O, C6H10O3S

Frequencies (harmonic, cm-1): 39, 85, 95, 114, 136, 154, 189, 228, 253, 294, 306, 341, 410, 428, 473, 600, 644, 679, 697, 745, 863, 959, 978, 990, 1013, 1047, 1093, 1119, 1161, 1188, 1222, 1234, 1306, 1332, 1339, 1367, 1402, 1456, 1474, 1483, 1501, 1517, 1663, 1783, 2967, 3009, 3021, 3044, 3071, 3144, 3149, 3151, 3167, 3167
Zero-point energy: 408 kJ/mol
Entropy at 298.15 K (vibrations below 60 cm^-1 counted as 60): 448.2 J/(mol K)
Rotational constants (GHz): 1.761, 0.788, 0.660

## CS[C@@](O)(C#N)COC(F)(F)F, C5H6F3NO2S

Frequencies (harmonic, cm-1): 15, 43, 76, 93, 130, 152, 161, 194, 205, 229, 338, 344, 389, 427, 441, 474, 500, 577, 624, 632, 645, 710, 741, 879, 929, 980, 991, 1046, 1101, 1120, 1170, 1208, 1272, 1294, 1313, 1360, 1375, 1437, 1475, 1494, 1511, 2295, 3055, 3073, 3140, 3154, 3160, 3786
Zero-point energy: 310 kJ/mol
Entropy at 298.15 K (vibrations below 60 cm^-1 counted as 60): 475.9 J/(mol K)
Rotational constants (GHz): 1.501, 0.447, 0.405